# Reaction enthalpies from bond strengths, calculated (gas phase, 298.15 K, bond dissociation enthalpies in kcal/mol, from a machine-learned potential, ±0.5 kcal/mol)

N#Cc1coc(F)n1 + hydrogen chloride (Cl) -> N#Cc1nc(F)oc1Cl + hydrogen ([H][H])
Broken: C-H in N#Cc1coc(F)n1 123.7, Cl-H in hydrogen chloride (Cl) 103.0
Formed: C-Cl in N#Cc1nc(F)oc1Cl 102.2, H-H in hydrogen ([H][H]) 104.1
ΔH = 226.7 - 206.3 = 20.4 kcal/mol